**Geometry, calculated (isolated molecules, Å, at the energy minimum)**

41
C11H22N4O2S2
H 0.950 -2.397 -0.836
H -0.956 3.015 0.852
C 2.096 -0.805 -0.380
H -2.361 -0.344 1.350
C 0.023 -1.430 0.675
N 1.229 -1.889 -0.001
H 2.070 0.840 -1.574
H -1.899 1.675 2.695
C -1.000 -2.561 0.648
S -1.600 -0.935 -1.394
H -0.222 1.445 -1.255
H -2.597 -3.020 -0.759
H -0.355 -5.185 -0.752
H 0.497 3.453 -1.960
C -0.291 2.396 1.462
S 1.846 3.148 -0.032
H 2.936 -1.201 -0.946
H -1.909 -5.047 -1.248
H 0.287 -1.173 1.707
H -0.524 -3.503 0.920
C 0.819 1.811 0.593
H 0.149 3.038 2.223
H 1.454 4.879 -1.489
H -0.470 0.660 2.718
N 1.405 0.162 -1.225
N -0.943 -4.854 -1.504
C -0.673 -0.209 0.020
H -0.925 -3.218 -2.612
N -0.727 -3.455 -1.649
C -1.104 1.268 2.069
C 0.814 4.076 -1.129
O 2.914 2.600 -0.824
H 1.532 1.293 1.242
H -1.805 -2.374 1.357
O 2.167 3.992 1.083
C -1.569 -2.638 -0.770
C -1.710 0.433 0.952
H -2.350 1.080 0.346
C 0.332 0.844 -0.524
H 2.503 -0.361 0.540
H -0.032 4.488 -0.588
SMILES: CS(=O)(=O)[C@H]1CCC[C@]23S[C@@H](NN)C[C@H]2NCN[C@H]13

41
C11H22N4O2S2
H -0.297 0.919 -2.722
N -0.450 2.285 -1.190
H 4.077 2.133 0.880
C -1.433 -2.177 3.579
C -0.657 0.077 0.244
H -0.267 -3.470 -1.495
H -2.294 -0.068 -0.967
C -1.799 1.918 -0.783
C 0.347 -0.090 -0.918
H -0.277 0.843 0.922
S -1.962 -0.980 2.385
S 2.069 -0.176 -0.270
C -1.109 -2.435 0.202
C 0.046 -1.351 -1.733
O -1.736 0.315 2.959
H -0.914 -1.212 -2.241
N -1.934 0.552 -0.256
H -2.137 -2.091 4.402
N 3.156 2.493 1.124
C 0.260 1.187 -1.819
H 0.177 -1.367 1.559
H -1.485 -3.174 3.149
H 1.697 2.615 -2.572
H 2.485 3.395 -0.494
C 2.558 1.427 -0.965
O -3.271 -1.372 1.950
H -0.428 -1.937 3.914
C 1.681 1.591 -2.197
H 0.930 -2.795 -0.403
H -2.479 2.014 -1.631
C -0.039 -2.604 -0.873
H -2.108 2.629 -0.017
C -0.781 -1.213 1.050
N 2.316 2.513 -0.024
H 3.621 1.337 -1.221
H -2.094 -2.307 -0.250
H 0.802 -1.460 -2.511
H -1.167 -3.326 0.828
H 2.060 0.931 -2.977
H 0.089 2.601 -0.392
H 2.747 1.833 1.773
SMILES: CS(=O)(=O)[C@H]1CCC[C@@]23S[C@H](NN)C[C@@H]2NCN[C@@H]13

20
C10H7FN2
C -0.800 0.257 -0.229
N -1.693 -0.695 -0.531
C 3.118 -1.007 0.907
C 2.803 0.347 0.875
H 2.390 -3.003 0.595
F -4.452 1.442 -1.307
H 1.277 1.810 0.478
H -2.461 3.031 -0.652
H 0.118 -2.264 -0.059
H 4.110 -1.327 1.192
H -3.643 -1.054 -1.137
H 3.551 1.083 1.137
C -2.255 1.969 -0.620
C 0.875 -1.541 0.203
C -2.910 -0.298 -0.890
C 0.557 -0.181 0.167
N -1.037 1.576 -0.261
C 2.150 -1.949 0.571
C -3.228 1.045 -0.946
C 1.530 0.761 0.507
SMILES: Fc1cnc(-c2ccccc2)nc1

31
C12H16N2S
H 0.441 2.627 -0.129
H -0.220 -2.791 -0.074
C 1.336 -1.291 1.464
H -0.056 -1.108 3.146
C 0.360 -1.839 2.464
C -0.404 2.936 -0.723
H 0.456 -3.870 1.921
H -3.234 4.305 -2.848
H -2.784 0.486 -0.238
H 0.558 4.745 -1.348
C -0.910 0.087 0.510
H 3.751 -1.693 0.553
H 3.289 -2.634 -0.869
N -1.323 4.636 -2.165
H -0.644 -3.450 3.354
H 0.524 -1.644 -1.205
C -2.436 3.899 -2.240
C 0.036 -3.125 2.581
H 2.872 -0.912 -0.782
H 2.239 -0.998 2.005
N 1.732 -2.222 0.447
C -1.566 2.162 -0.810
H -1.284 -0.847 0.911
H 1.053 -3.338 -1.168
C -2.602 2.685 -1.593
C 0.713 -2.506 -0.553
C 2.976 -1.836 -0.198
S 0.773 0.382 0.851
C -1.775 0.874 -0.156
C -0.339 4.142 -1.411
H -3.531 2.141 -1.697
SMILES: C=C[C@H](S/C=C\c1ccncc1)N(C)C

22
C9H9BrN2O
H -4.237 0.534 0.014
H 0.915 -2.296 1.668
C 1.000 -1.454 0.994
H -1.955 1.426 1.291
C 1.205 0.699 -0.736
O -2.712 -0.767 -2.043
H 3.327 0.422 -0.596
Br -2.725 3.414 0.035
C 2.266 -1.015 0.595
C 2.354 0.070 -0.277
N 3.417 -1.615 1.105
C -2.257 1.526 0.255
N -3.258 0.611 -0.206
H -1.062 1.701 -1.588
C -2.493 0.076 -1.223
C -0.141 -0.822 0.528
H 3.292 -2.568 1.402
C -0.059 0.268 -0.341
C -1.290 0.963 -0.823
H 4.231 -1.516 0.523
H 1.294 1.537 -1.414
H -1.111 -1.193 0.838
SMILES: Nc1ccc([C@H]2C(=O)N[C@@H]2Br)cc1